Electron affinities of radicals, calculated (isolated molecules, 298.15 K, from a machine-learned potential, ±0.6 kcal/mol):

{"radical": "CC(C)C1=N[N]CC1", "anion": "CC(C)C1=N[N-]CC1", "electron_affinity_kcal_per_mol": 23.9}
{"radical": "COC(=O)[CH]C=CC(=O)Cc1ccccc1", "anion": "COC(=O)[CH-]C=CC(=O)Cc1ccccc1", "electron_affinity_kcal_per_mol": 62.0}
{"radical": "COC(=O)CC=CC(=O)[CH]c1ccccc1", "anion": "COC(=O)CC=CC(=O)[CH-]c1ccccc1", "electron_affinity_kcal_per_mol": 54.5}
{"radical": "CC(CCc1ccccc1)OC(=O)[CH]C(F)F", "anion": "CC(CCc1ccccc1)OC(=O)[CH-]C(F)F", "electron_affinity_kcal_per_mol": 61.0}
{"radical": "CCC=C[S]", "anion": "CCC=C[S-]", "electron_affinity_kcal_per_mol": 48.9}
{"radical": "C[N]CCC1CCCN1", "anion": "C[N-]CCC1CCCN1", "electron_affinity_kcal_per_mol": 24.4}
{"radical": "CNCCC1CCC[N]1", "anion": "CNCCC1CCC[N-]1", "electron_affinity_kcal_per_mol": 25.4}
{"radical": "[CH2]C(=O)Oc1ccccc1C1CC1", "anion": "[CH2-]C(=O)Oc1ccccc1C1CC1", "electron_affinity_kcal_per_mol": 49.5}
{"radical": "[O]S(=O)(=O)Cc1ccc(C(F)(F)F)cc1", "anion": "O=S(=O)([O-])Cc1ccc(C(F)(F)F)cc1", "electron_affinity_kcal_per_mol": 112.8}
{"radical": "O=S(=O)(O)[CH]c1ccc(C(F)(F)F)cc1", "anion": "O=S(=O)(O)[CH-]c1ccc(C(F)(F)F)cc1", "electron_affinity_kcal_per_mol": 66.4}